## Spider of single atoms of N, N38, computed

Start (Å):
N (0.77, 1.13, -0.04); N (-0.39, 1.36, 0.01); N (-1.25, 0.59, -0.08); N (-1.17, -0.67, 0.02); N (-0.24, -1.41, -0.01); N (0.93, -1.35, 0.04); N (2.56, 1.12, 0.70); N (3.82, 1.54, 1.31); N (4.71, 1.88, 0.11); N (5.69, 2.36, -1.16); N (1.04, 2.63, 0.66); N (1.48, 3.86, 1.30); N (1.88, 4.76, 0.11); N (2.30, 5.51, -1.12); N (-1.11, 2.63, 0.71); N (-1.73, 3.85, 1.32); N (-1.98, 4.63, 0.06); N (-2.36, 5.56, -0.99); N (-2.66, 1.11, 0.71); N (-3.96, 1.52, 1.21); N (-4.75, 1.91, 0.16); N (-5.56, 2.22, -0.93); N (-2.73, -1.13, 0.64); N (-3.83, -1.70, 1.14); N (-4.72, -1.98, 0.15); N (-5.52, -2.41, -0.98); N (-1.07, -2.71, 0.58); N (-1.50, -3.91, 1.12); N (-1.95, -4.77, 0.11); N (-2.21, -5.55, -1.03); N (1.17, -2.58, 0.74); N (1.61, -3.81, 1.18); N (2.00, -4.84, -0.03); N (2.30, -5.49, -1.02); N (2.74, -1.03, 0.69); N (3.87, -1.56, 1.05); N (4.64, -2.13, -0.00); N (5.56, -2.24, -0.98)

Relaxed: N8, N6 and 12 N2 (nitrogen)
Energy released: 89.1 eV, ±2%

Relaxed positions (Å):
N 1.93 1.23 -0.45
N 1.13 1.00 -1.16
N -2.24 -0.33 -1.26
N -1.78 -1.02 -0.48
N -1.44 -1.85 0.37
N -0.05 -1.60 0.69
N 4.99 2.59 1.36
N 5.50 3.03 2.22
N 7.68 3.71 -0.64
N 8.41 4.14 -1.33
N 1.01 4.13 1.72
N 1.86 3.69 2.25
N 2.52 5.98 -0.69
N 2.75 6.35 -1.70
N -1.27 2.23 0.69
N -2.04 3.29 0.17
N -1.27 4.05 -0.48
N -0.71 4.80 -1.10
N -1.90 1.39 1.35
N -3.31 1.54 1.56
N -3.98 1.75 0.52
N -4.72 1.87 -0.32
N -4.58 -1.39 0.93
N -5.13 -1.79 1.79
N -7.27 -2.24 -1.10
N -7.83 -2.75 -1.89
N -3.12 -4.78 1.66
N -2.06 -4.96 1.45
N -3.37 -6.89 -1.25
N -3.39 -7.53 -2.14
N 0.26 -2.37 1.63
N 0.67 -3.01 2.46
N 0.95 -4.51 -0.49
N 1.38 -5.22 -1.21
N 3.09 -0.99 1.83
N 4.03 -0.52 2.15
N 5.38 -2.22 -0.57
N 6.29 -1.90 -1.09

Heated to 2200 K, 1.5 ps at each temperature: 2 N3 and 16 N2

* * *

## Tree of single atoms of O and P, P2O9

Start (Å):
O 0.10 0.00 -0.08
O 0.03 1.66 0.01
O 0.04 3.38 0.02
O -0.03 5.08 -0.04
O -0.03 8.60 0.07
P -3.71 3.65 0.04
O -1.83 3.08 -0.03
O 1.90 3.16 -0.02
O 3.74 3.62 -0.02
P -2.36 6.70 -0.01
O 2.51 6.78 -0.00

Relaxed: P2O2, 3 O2 (oxygen) and O
Energy released: 22.1 eV, ±2%

Relaxed positions (Å):
O (0.47, -0.17, -0.04); O (0.47, 1.04, 0.03); O (0.49, 4.00, 0.06); O (0.29, 5.18, -0.02); O (-2.15, 7.12, -0.02); P (-3.87, 4.43, 0.02); O (-2.60, 3.68, -0.04); O (3.50, 3.37, -0.02); O (4.66, 3.69, -0.01); P (-3.57, 6.71, 0.03); O (2.67, 6.64, -0.02)

Heated to 2200 K, 1.5 ps at each temperature: P2O3 and 3 O2 (oxygen)

* * *

## Tree of single atoms of O and P, P6O6

Start (Å):
O 0.08 0.00 0.10
P -0.02 1.63 0.02
O -0.00 3.12 -0.04
P -0.05 4.76 -0.05
O 0.09 6.24 -0.09
P -0.04 7.86 -0.00
O -3.33 3.39 0.03
P -1.58 2.88 0.13
O 1.68 2.74 0.01
P 3.37 3.42 0.07
O -2.28 6.18 -0.01
P 2.32 6.11 0.08

Relaxed: P4O3 and P2O3
Energy released: 26.9 eV, ±2%